# Bond dissociation enthalpy by substituent, computed (gas phase, 298.15 K, from a machine-learned potential, ±0.019 eV)

| substituent | molecule | product | bond dissociation enthalpy (eV) |
| --- | --- | --- | --- |
| phenyl | OCC[SiH2]Cc1ccccc1 | OCC[SiH2] + [CH2]c1ccccc1 | 3.401 |
| propynyl | CC#CC[SiH2]CCO | [CH2]C#CC + OCC[SiH2] | 3.453 |
| acetamido | CC(=O)NC[SiH2]CCO | [CH2]NC(C)=O + OCC[SiH2] | 3.526 |
| methylthio | CSC[SiH2]CCO | [CH2]SC + OCC[SiH2] | 3.587 |
| acetyl | CC(=O)C[SiH2]CCO | [CH2]C(C)=O + OCC[SiH2] | 3.847 |
| oxiranyl | OCC[SiH2]CC1CO1 | OCC[SiH2] + [CH2]C1CO1 | 3.890 |
| silyl | OCC[SiH2]C[SiH3] | OCC[SiH2] + [CH2][SiH3] | 3.924 |
| H | C[SiH2]CCO | [CH3] + OCC[SiH2] | 3.928 |
| difluoromethyl | OCC[SiH2]CC(F)F | OCC[SiH2] + [CH2]C(F)F | 3.997 |